Isomers (computed, isolated molecules, 298.15 K)

C5H5BrN2O2 (±0.02 eV):

isomer,enthalpy above the lowest of these (eV)
COC(=O)c1cc(Br)n[nH]1,0.000
CC(=O)Oc1cc(Br)[nH]n1,0.099
COC(=O)c1cc(Br)[nH]n1,0.138

C9H11ClS (±0.009 eV):

isomer,enthalpy above the lowest of these (eV)
C#CC[C@H](C=C)S/C=C\CCl,0.000
C#CC[C@H](C=C)S/C=C/CCl,0.015

C9H13FOSi (±0.02 eV):

isomer,enthalpy above the lowest of these (eV)
COc1ccc([SiH2]CCF)cc1,0.000
OC[C@H]([SiH3])Cc1ccc(F)cc1,0.020
COc1ccc(C[SiH2]CF)cc1,0.196